Enthalpies of isomers, computed (isolated molecules, 298.15 K)

**C6H9N3O (±0.2 kcal/mol)**

isomer: relative enthalpy (kcal/mol)
CN(C)CC(=O)/N=C/C#N: 0.2
CN(C)CC(=O)/N=C\C#N: 0.0

**C16H29N (±0.7 kcal/mol)**

C[C@H]1CNCCCC[C@H]1/C=C/C1CCCCC1: 26.1
CC[C@]1(NC2CCCCC2)CC[C@@H]2CC[C@@H]2C1: 23.0
C1CCN[C@H]2[C@H](CC1)CCC[C@@H]1CCCC[C@@H]12: 14.7
C[C@H]1CC[C@@]23[C@H](CC[C@@H]2NC[C@H]3C(C)(C)C)C1: 5.5
C1CCC(CN[C@]23CCCC[C@H]2CCC3)CC1: 0.0

**C7H12F2O (±0.2 kcal/mol)**

OCC[C@@H]1C[C@@H](C(F)F)C1: 0.7
OCC[C@@H]1C[C@H](C(F)F)C1: 0.0

**C7H11FO2 (±0.2 kcal/mol)**

CC(C)[C@H]1C[C@@H](F)OC1=O: 1.1
CC(C)[C@H]1C[C@H](F)OC1=O: 0.0

**C10H13N3O4S (±0.3 kcal/mol)**

COC(=O)/C(=C/c1ncc(N)c(C)n1)S(C)(=O)=O: 4.3
COC(=O)/C(=C\c1ncc(N)c(C)n1)S(C)(=O)=O: 0.0

**C13H12F2N2 (±0.7 kcal/mol)**

C=C[C@H](N/C=C/C(F)F)c1ccc(C#N)cc1: 39.5
Nc1cc2c(c3cncc(C(F)F)c13)CCC2: 0.0